Bond dissociation enthalpy by substituent (calculated, isolated molecules, 298.15 K, ±0.02 eV):

| substituent | molecule | product | bond dissociation enthalpy (eV) |
| --- | --- | --- | --- |
| benzyl | O=C(NCCc1ccccc1)c1ccccc1 | O=C(NCCc1ccccc1)c1cc[c]cc1 + [H] | 4.892 |
| formyl | O=CCNC(=O)c1ccccc1 | O=CCNC(=O)c1cc[c]cc1 + [H] | 4.895 |
| ethynyl | C#CCNC(=O)c1ccccc1 | C#CCNC(=O)c1cc[c]cc1 + [H] | 4.896 |
| hydroxy | O=C(NCO)c1ccccc1 | O=C(NCO)c1cc[c]cc1 + [H] | 4.896 |
| methoxy | COCNC(=O)c1ccccc1 | COCNC(=O)c1cc[c]cc1 + [H] | 4.897 |
| hydroxymethyl | O=C(NCCO)c1ccccc1 | O=C(NCCO)c1cc[c]cc1 + [H] | 4.899 |
| trifluoromethyl | O=C(NCC(F)(F)F)c1ccccc1 | O=C(NCC(F)(F)F)c1cc[c]cc1 + [H] | 4.900 |
| methylsulfonyl | CS(=O)(=O)CNC(=O)c1ccccc1 | CS(=O)(=O)CNC(=O)c1cc[c]cc1 + [H] | 4.902 |

| substituent | molecule | product | bond dissociation enthalpy (eV) |
| --- | --- | --- | --- |
| H | C#CCCC | C#C[CH2] + [CH2]C | 3.390 |
| hydroxymethyl | C#CCCCCO | C#C[CH2] + [CH2]CCO | 3.426 |
| vinyl | C#CCCCC=C | C#C[CH2] + [CH2]CC=C | 3.436 |
| methoxycarbonyl | C#CCCCC(=O)OC | C#C[CH2] + [CH2]CC(=O)OC | 3.446 |
| carbamoyl | C#CCCCC(N)=O | C#C[CH2] + [CH2]CC(N)=O | 3.461 |
| fluoro | C#CCCCF | C#C[CH2] + [CH2]CF | 3.463 |
| acetamido | C#CCCCNC(C)=O | C#C[CH2] + [CH2]CNC(C)=O | 3.478 |
| cyano | C#CCCCC#N | C#C[CH2] + [CH2]CC#N | 3.483 |

| substituent | molecule | product | bond dissociation enthalpy (eV) |
| --- | --- | --- | --- |
| dimethylamino | CN(C)c1nc2ccc(C(C)(C)C)cc2[nH]1 | CN(C)c1nc2ccc(C(C)(C)C)[c]c2[nH]1 + [H] | 4.855 |
| methyl | Cc1nc2ccc(C(C)(C)C)cc2[nH]1 | Cc1nc2ccc(C(C)(C)C)[c]c2[nH]1 + [H] | 4.858 |
| aminomethyl | CC(C)(C)c1ccc2nc(CN)[nH]c2c1 | CC(C)(C)c1[c]c2[nH]c(CN)nc2cc1 + [H] | 4.860 |
| vinyl | C=Cc1nc2ccc(C(C)(C)C)cc2[nH]1 | C=Cc1nc2ccc(C(C)(C)C)[c]c2[nH]1 + [H] | 4.865 |
| methylthio | CSc1nc2ccc(C(C)(C)C)cc2[nH]1 | CSc1nc2ccc(C(C)(C)C)[c]c2[nH]1 + [H] | 4.868 |
| ethynyl | C#Cc1nc2ccc(C(C)(C)C)cc2[nH]1 | C#Cc1nc2ccc(C(C)(C)C)[c]c2[nH]1 + [H] | 4.872 |
| acetoxy | CC(=O)Oc1nc2ccc(C(C)(C)C)cc2[nH]1 | CC(=O)Oc1nc2ccc(C(C)(C)C)[c]c2[nH]1 + [H] | 4.877 |
| trifluoromethyl | CC(C)(C)c1ccc2nc(C(F)(F)F)[nH]c2c1 | CC(C)(C)c1[c]c2[nH]c(C(F)(F)F)nc2cc1 + [H] | 4.883 |